## Calculated electron affinities of radicals (isolated molecules, 298.15 K, ±0.5 kcal/mol)

| radical | anion | electron affinity (kcal/mol) |
| --- | --- | --- |
| C=C(C)[C](O)C(=O)CO | C=C(C)[C-](O)C(=O)CO | 43.7 |
| C=C(C)C([O])C(=O)CO | C=C(C)C([O-])C(=O)CO | 65.4 |
| C=C(C)C(O)C(=O)[CH]O | C=C(C)C(O)C(=O)[CH-]O | 44.3 |
| C=C(C)C(O)C(=O)C[O] | C=C(C)C(O)C(=O)C[O-] | 70.8 |
| C=C(C)[C](O)C(C)=O | C=C(C)[C-](O)C(C)=O | 35.2 |
| C=C(C)C([O])C(C)=O | C=C(C)C([O-])C(C)=O | 57.4 |
| [CH2]C(=O)C(O)C(=C)C | C=C(C)C(O)C([CH2-])=O | 54.7 |
| C=C(C)[CH]C(=O)C(O)c1ccncc1 | C=C(C)[CH-]C(=O)C(O)c1ccncc1 | 58.0 |
| C=C(C)CC(=O)[C](O)c1ccncc1 | C=C(C)CC(=O)[C-](O)c1ccncc1 | 51.4 |
| C=C(C)CC(=O)C([O])c1ccncc1 | C=C(C)CC(=O)C([O-])c1ccncc1 | 68.8 |
| C=C[CH]C(=O)C(O)N(C)C | C=C[CH-]C(=O)C(O)N(C)C | 52.4 |
| C=CCC(=O)[C](O)N(C)C | C=CCC(=O)[C-](O)N(C)C | 31.0 |
| C=C[CH]C(=O)C(O)Oc1ccccc1 | C=C[CH-]C(=O)C(O)Oc1ccccc1 | 57.6 |
| C=CCC(=O)[C](O)Oc1ccccc1 | C=CCC(=O)[C-](O)Oc1ccccc1 | 37.4 |
| C=C[CH]C(=O)C(O)c1ccc(Cl)cc1 | C=C[CH-]C(=O)C(O)c1ccc(Cl)cc1 | 56.6 |
| C=CCC(=O)[C](O)c1ccc(Cl)cc1 | C=CCC(=O)[C-](O)c1ccc(Cl)cc1 | 46.7 |
| C=CCC(=O)C([O])c1ccc(Cl)cc1 | C=CCC(=O)C([O-])c1ccc(Cl)cc1 | 68.2 |
| C=CC[C](O)C(=O)CC | C=CC[C-](O)C(=O)CC | 32.8 |
| C=CCC([O])C(=O)CC | C=CCC([O-])C(=O)CC | 58.3 |
| C=CCC(O)C(=O)[CH]C | C=CCC(O)C(=O)[CH-]C | 49.7 |
| C=CC[CH]C(=O)C(O)F | C=CC[CH-]C(=O)C(O)F | 59.8 |
| C=CCCC(=O)[C](O)F | C=CCCC(=O)[C-](O)F | 35.7 |